## Conformers (calculated, isolated molecules, atoms numbered as in the SMILES, hydrogens last, ±0.4 kJ/mol)

### c1cnc(CCC[C@@H]2CCC[C@@H]3CCS[C@@H]4OCC[C@@]234)cn1

conformer: shape | relative energy (kJ/mol)
1: N3-C4-C5-C6 -88°; C4-C5-C6-C7 67°; C5-C6-C7-C8 -180°; C6-C7-C8-C9 -134°; C7 on C8 axial; C13 on C12 axial; C19 on C20 axial; C16 on C20 equatorial; C11 on C12 equatorial; O17 on C16 equatorial; C19 on C20 equatorial; C8 on C20 axial | 0.0
2: N3-C4-C5-C6 87°; C4-C5-C6-C7 -179°; C5-C6-C7-C8 -172°; C6-C7-C8-C9 -138°; C7 on C8 axial; C13 on C12 axial; C19 on C20 axial; C16 on C20 equatorial; C11 on C12 equatorial; O17 on C16 equatorial; C19 on C20 equatorial; C8 on C20 axial | 2.8
3: N3-C4-C5-C6 -73°; C4-C5-C6-C7 -63°; C5-C6-C7-C8 90°; C6-C7-C8-C9 -141°; C7 on C8 axial; C13 on C12 axial; C19 on C20 axial; C16 on C20 equatorial; C11 on C12 equatorial; O17 on C16 equatorial; C19 on C20 equatorial; C8 on C20 axial | 6.4
4: N3-C4-C5-C6 -76°; C4-C5-C6-C7 -180°; C5-C6-C7-C8 74°; C6-C7-C8-C9 -137°; C7 on C8 axial; C13 on C12 axial; C19 on C20 axial; C16 on C20 equatorial; C11 on C12 equatorial; O17 on C16 equatorial; C19 on C20 equatorial; C8 on C20 axial | 8.9
5: N3-C4-C5-C6 2°; C4-C5-C6-C7 -177°; C5-C6-C7-C8 -167°; C6-C7-C8-C9 -55°; C7 on C8 axial; C13 on C12 axial; C19 on C20 axial; C16 on C20 equatorial; C11 on C12 equatorial; O17 on C16 equatorial; C19 on C20 equatorial; C8 on C20 axial | 10.2

### c1cnc(CCC[C@@H]2CCC[C@@H]3CCS[C@H]4OCC[C@@]234)cn1

1: N3-C4-C5-C6 105°; C4-C5-C6-C7 -65°; C5-C6-C7-C8 174°; C6-C7-C8-C9 45°; C7 on C8 equatorial; C13 on C12 equatorial; C19 on C20 equatorial; C16 on C20 axial; C11 on C12 axial; O17 on C16 equatorial; C19 on C20 axial; C8 on C20 equatorial | 0.0
2: N3-C4-C5-C6 62°; C4-C5-C6-C7 67°; C5-C6-C7-C8 178°; C6-C7-C8-C9 -152°; C7 on C8 equatorial; C13 on C12 equatorial; C19 on C20 equatorial; C16 on C20 axial; C11 on C12 axial; O17 on C16 equatorial; C19 on C20 axial; C8 on C20 equatorial | 4.9
3: N3-C4-C5-C6 96°; C4-C5-C6-C7 -56°; C5-C6-C7-C8 -169°; C6-C7-C8-C9 -68° | 9.2
4: N3-C4-C5-C6 1°; C4-C5-C6-C7 178°; C5-C6-C7-C8 174°; C6-C7-C8-C9 44°; C7 on C8 equatorial; C13 on C12 equatorial; C19 on C20 equatorial; C16 on C20 axial; C11 on C12 axial; O17 on C16 equatorial; C19 on C20 axial; C8 on C20 equatorial | 9.7
5: N3-C4-C5-C6 77°; C4-C5-C6-C7 -179°; C5-C6-C7-C8 60°; C6-C7-C8-C9 -97°; C7 on C8 equatorial; C13 on C12 equatorial; C19 on C20 equatorial; C16 on C20 axial; C11 on C12 axial; O17 on C16 equatorial; C19 on C20 axial; C8 on C20 equatorial | 10.3

### COC(=O)[C@@]12CC[C@@]1(Br)C[C@@](C(C)C)([C@@H](C)n1cncn1)C2

1: C1-O2-C3-O4 0°; O2-C3-C5-C6 91°; C10-C11-C12-C13 5°; C10-C11-C15-C16 -178°; C11-C15-N17-C18 104° | 0.0
2: C1-O2-C3-O4 0°; O2-C3-C5-C6 90°; C10-C11-C12-C13 -179°; C10-C11-C15-C16 155°; C11-C15-N17-C18 78° | 0.0
3: C1-O2-C3-O4 0°; O2-C3-C5-C6 93°; C10-C11-C12-C13 -177°; C10-C11-C15-C16 157°; C11-C15-N17-C18 -112° | 0.9
4: C1-O2-C3-O4 1°; O2-C3-C5-C6 91°; C10-C11-C12-C13 -164°; C10-C11-C15-C16 63°; C11-C15-N17-C18 120° | 1.8

### COC(=O)[C@@]12CC[C@@]1(Br)C[C@@](C(C)C)([C@H](C)n1cncn1)C2

1: C1-O2-C3-O4 -1°; O2-C3-C5-C6 88°; C10-C11-C12-C13 67°; C10-C11-C15-C16 -45°; C11-C15-N17-C18 107° | 0.0
2: C1-O2-C3-O4 -5°; O2-C3-C5-C6 83°; C10-C11-C12-C13 -118°; C10-C11-C15-C16 -65°; C11-C15-N17-C18 89° | 2.0
3: C1-O2-C3-O4 2°; O2-C3-C5-C6 92°; C10-C11-C12-C13 11°; C10-C11-C15-C16 -64°; C11-C15-N17-C18 -98° | 2.1
4: C1-O2-C3-O4 -1°; O2-C3-C5-C6 -83°; C10-C11-C12-C13 11°; C10-C11-C15-C16 -64°; C11-C15-N17-C18 -98° | 7.5

### COC(=O)[C@@]12CC[C@]1(Br)C[C@](C(C)C)([C@@H](C)n1cncn1)C2

1: C1-O2-C3-O4 5°; O2-C3-C5-C6 -26°; C10-C11-C12-C13 56°; C10-C11-C15-C16 175°; C11-C15-N17-C18 -99° | 0.0
2: C1-O2-C3-O4 4°; O2-C3-C5-C6 -24°; C10-C11-C12-C13 -179°; C10-C11-C15-C16 -148°; C11-C15-N17-C18 102° | 0.5
3: C1-O2-C3-O4 -5°; O2-C3-C5-C6 171°; C10-C11-C12-C13 -177°; C10-C11-C15-C16 -51°; C11-C15-N17-C18 118° | 1.9
4: C1-O2-C3-O4 -5°; O2-C3-C5-C6 171°; C10-C11-C12-C13 -69°; C10-C11-C15-C16 175°; C11-C15-N17-C18 -98° | 2.6

### CS[C@@H]1CCC[C@H]1N(C)C

1: C1-S2-C3-C4 -72°; C6-C7-N8-C9 -176° | 0.0
2: C1-S2-C3-C4 54°; C6-C7-N8-C9 -56° | 5.3
3: C1-S2-C3-C4 177°; C6-C7-N8-C9 -73° | 7.8
4: C1-S2-C3-C4 -56°; C6-C7-N8-C9 64° | 11.3
5: C1-S2-C3-C4 -60°; C6-C7-N8-C9 -153° | 11.6